A relaxed molecule: computed positions (Å); atoms in no particular order

Positions:
N1 1.02 0.94 1.82
C2 1.20 -0.45 -0.09
O3 -1.02 -1.03 -0.40
H4 -1.99 -0.64 -2.19
H5 1.72 -1.20 -0.67
C6 1.67 -0.03 1.09
H7 -2.25 -2.24 -1.44
H8 -1.31 1.71 -0.47
H9 -0.40 2.48 1.69
H10 2.60 -0.41 1.49
H11 -0.72 -1.88 -2.27
H12 1.53 1.42 2.54
C13 -0.02 1.60 1.20
C14 -1.52 -1.46 -1.66
C15 -0.50 1.18 0.02
N16 -0.02 0.03 -0.66

SMILES: CON1C=CNC=C1